Distorted molecules, calculated positions (Å) and forces (eV/Å, ±0.009). Atoms in the order of the SMILES, hydrogens last

COC(=O)C#CCCC#N

Energy above the relaxed shape: 0.33 eV

atom x y z Fx Fy Fz
C1 3.76 -1.77 0.41 -1.40 2.03 -0.83
O2 2.32 -1.56 0.29 0.72 -1.90 0.29
C3 1.95 -0.32 0.16 -0.61 0.44 -0.11
O4 2.71 0.60 0.11 0.15 0.92 -0.06
C5 0.49 -0.23 0.06 2.76 -0.03 0.13
C6 -0.68 -0.09 -0.05 -2.38 0.23 0.11
C7 -2.11 0.11 -0.12 -0.24 -0.20 -2.63
C8 -2.47 1.57 -0.32 -0.82 1.26 2.90
C9 -3.94 1.79 -0.40 0.78 -0.37 -0.18
N10 -5.08 1.90 -0.50 -0.11 0.06 0.06
H11 3.87 -2.80 0.50 0.22 -1.98 0.23
H12 4.22 -1.40 -0.50 0.25 0.02 0.14
H13 4.10 -1.24 1.27 0.39 0.24 0.35
H14 -2.51 -0.43 -1.03 0.48 0.33 0.93
H15 -2.63 -0.28 0.70 -0.43 -0.55 1.19
H16 -2.13 2.18 0.60 -0.38 -0.89 -1.38
H17 -2.01 2.01 -1.15 0.63 0.40 -1.13

C#C[C@@H](CO)OP(=O)(O)O

Energy above the relaxed shape: 0.93 eV

atom x y z Fx Fy Fz
C1 -3.29 -0.28 -0.64 1.86 -0.09 0.36
C2 -2.10 -0.05 -0.34 -6.19 -1.27 -1.49
C3 -0.82 0.22 0.09 2.47 2.83 -0.16
C4 -0.51 -0.39 1.47 -1.43 2.61 -0.87
O5 0.77 -0.21 1.86 2.67 2.91 0.20
O6 0.10 -0.22 -1.00 -0.21 0.95 1.94
P7 1.55 0.46 -0.87 0.06 -0.45 -1.47
O8 1.67 1.71 -0.11 -0.49 -0.31 -0.36
O9 1.90 0.55 -2.43 0.72 -1.33 0.33
O10 2.44 -0.71 -0.34 0.67 0.20 -1.44
H11 -4.31 -0.61 -0.95 1.59 0.64 0.48
H12 -0.68 1.36 0.14 -0.16 -1.37 0.02
H13 -1.25 0.02 2.19 0.26 -0.37 -0.40
H14 -0.65 -1.36 1.25 -0.53 -3.48 0.29
H15 1.04 0.78 1.71 -0.69 -2.51 0.45
H16 2.09 -0.35 -2.80 -0.35 1.51 0.58
H17 2.19 -0.84 0.55 -0.24 -0.46 1.52